Conformers, calculated (gas phase, atoms numbered as in the SMILES, hydrogens last, ±0.1 kcal/mol):

**O=[N+]([O-])c1ccc(CSCCl)cc1**

| conformer | shape | relative energy (kcal/mol) |
| --- | --- | --- |
| 1 | O1-N2-C4-C5 179°; C6-C7-C8-S9 -107°; C7-C8-S9-C10 58°; C8-S9-C10-Cl11 66° | 0.00 |
| 2 | O1-N2-C4-C5 0°; C6-C7-C8-S9 -91°; C7-C8-S9-C10 179°; C8-S9-C10-Cl11 67° | 1.92 |
| 3 | O1-N2-C4-C5 -1°; C6-C7-C8-S9 114°; C7-C8-S9-C10 -64°; C8-S9-C10-Cl11 84° | 2.41 |
| 4 | O1-N2-C4-C5 179°; C6-C7-C8-S9 113°; C7-C8-S9-C10 -61°; C8-S9-C10-Cl11 -178° | 4.11 |
| 5 | O1-N2-C4-C5 180°; C6-C7-C8-S9 -89°; C7-C8-S9-C10 -180°; C8-S9-C10-Cl11 -180° | 5.18 |

**C=C[C@]1(Br)CN[C@H]2[C@@H]3C[C@@H](C)C[C@@H](C)[C@H]3N[C@@H]2C1**

| conformer | shape | relative energy (kcal/mol) |
| --- | --- | --- |
| 1 | C1-C2-C3-Br4 -120° | 0.00 |
| 2 | C1-C2-C3-Br4 -118°; C2 on C3 equatorial; Br4 on C3 axial; C8 on C7 equatorial; N16 on C17 equatorial; C7 on C8 equatorial; C11 on C10 axial; C14 on C13 axial; N16 on C15 equatorial | 0.60 |
| 3 | C1-C2-C3-Br4 1° | 0.96 |
| 4 | C1-C2-C3-Br4 -119° | 1.47 |
| 5 | C1-C2-C3-Br4 0°; C2 on C3 equatorial; Br4 on C3 axial; C8 on C7 equatorial; N16 on C17 equatorial; C7 on C8 equatorial; C11 on C10 axial; C14 on C13 axial; N16 on C15 equatorial | 1.55 |

**C#CCBB(O)O**

| conformer | shape | relative energy (kcal/mol) |
| --- | --- | --- |
| 1 | C2-C3-B4-B5 11°; C3-B4-B5-O6 164°; B4-B5-O6-H12 -179°; B4-B5-O7-H13 4° | 0.00 |
| 2 | C2-C3-B4-B5 -165°; C3-B4-B5-O6 -45°; B4-B5-O6-H12 -178°; B4-B5-O7-H13 5° | 2.54 |

**C=C[C@](Cl)(CC#N)c1cncc(B(O)OC(C)(C)CC)n1**

| conformer | shape | relative energy (kcal/mol) |
| --- | --- | --- |
| 1 | C1-C2-C3-Cl4 -131°; C2-C3-C5-C6 176°; C2-C3-C8-C9 -66°; C11-C12-B13-O14 -172°; C12-B13-O14-H29 2°; hydrogen bond O14-H···N21 2.30 Å | 0.00 |
| 2 | C1-C2-C3-Cl4 -129°; C2-C3-C5-C6 54°; C2-C3-C8-C9 -68°; C11-C12-B13-O14 -179°; C12-B13-O14-H29 0°; hydrogen bond O14-H···N21 2.25 Å | 0.16 |
| 3 | C1-C2-C3-Cl4 -137°; C2-C3-C5-C6 -60°; C2-C3-C8-C9 -57°; C11-C12-B13-O14 26°; C12-B13-O14-H29 5° | 5.30 |
| 4 | C1-C2-C3-Cl4 1°; C2-C3-C5-C6 -175°; C2-C3-C8-C9 -104°; C11-C12-B13-O14 -20°; C12-B13-O14-H29 -5° | 6.40 |

**CC(C)(C)c1cccc2c1C[C@H](F)CS2**

| conformer | shape | relative energy (kcal/mol) |
| --- | --- | --- |
| 1 | C1-C2-C5-C6 115° | 0.00 |
| 2 | C1-C2-C5-C6 -117° | 0.47 |
| 3 | C1-C2-C5-C6 -108° | 2.35 |
| 4 | C1-C2-C5-C6 -58° | 3.60 |

**Cc1ccc(/C=C/C(=O)O)cc1**

| conformer | shape | relative energy (kcal/mol) |
| --- | --- | --- |
| 1 | C4-C5-C6-C7 -177°; C6-C7-C8-O9 0°; C7-C8-O10-H20 180° | 0.00 |
| 2 | C4-C5-C6-C7 -179°; C6-C7-C8-O9 179°; C7-C8-O10-H20 180° | 0.36 |
| 3 | C4-C5-C6-C7 0°; C6-C7-C8-O9 1°; C7-C8-O10-H20 0° | 5.43 |
| 4 | C4-C5-C6-C7 -177°; C6-C7-C8-O9 160°; C7-C8-O10-H20 -8° | 6.46 |